Bond strengths, computed (gas phase, 298.15 K, from a machine-learned potential, ±2 kJ/mol)

C#CC1CCN(C#C)C1:

bond  radicals formed                           bond dissociation enthalpy (kJ/mol)
C-H   [C]#CC1CCN(C#C)C1 + hydrogen atom ([H])   559
C-C   [C]#C + C#CN1C[CH]CC1                     511
C-H   [C]#CN1CCC(C#C)C1 + hydrogen atom ([H])   470
C-N   C#CC1CC[N]C1 + [C]#C                      467
C-H   C#CC1[CH]CN(C#C)C1 + hydrogen atom ([H])  414
C-H   C#CC1[CH]N(C#C)CC1 + hydrogen atom ([H])  386
C-H   C#CC1C[CH]N(C#C)C1 + hydrogen atom ([H])  383
C-H   C#C[C]1CCN(C#C)C1 + hydrogen atom ([H])   360

C#CC1CCN(C(=O)O)C1:

bond  radicals formed                              bond dissociation enthalpy (kJ/mol)
C-H   [C]#CC1CCN(C(=O)O)C1 + hydrogen atom ([H])   559
C-C   [C]#C + O=C(O)N1C[CH]CC1                     516
O-H   C#CC1CCN(C([O])=O)C1 + hydrogen atom ([H])   457
C-O   C#CC1CCN([C]=O)C1 + hydroxyl radical ([OH])  456
C-H   C#CC1[CH]CN(C(=O)O)C1 + hydrogen atom ([H])  420
C-N   C#CC1CC[N]C1 + O=[C]O                        401
C-H   C#CC1[CH]N(C(=O)O)CC1 + hydrogen atom ([H])  391
C-H   C#CC1C[CH]N(C(=O)O)C1 + hydrogen atom ([H])  387
C-H   C#C[C]1CCN(C(=O)O)C1 + hydrogen atom ([H])   366

C#CC1CCN(C(C)(C)C)C1:

bond  radicals formed                                 bond dissociation enthalpy (kJ/mol)
C-H   [C]#CC1CCN(C(C)(C)C)C1 + hydrogen atom ([H])    557
C-C   [C]#C + CC(C)(C)N1C[CH]CC1                      513
C-H   C#CC1CCN(C([CH2])(C)C)C1 + hydrogen atom ([H])  426
C-H   C#CC1[CH]CN(C(C)(C)C)C1 + hydrogen atom ([H])   411
C-H   C#CC1[CH]N(C(C)(C)C)CC1 + hydrogen atom ([H])   376
C-H   C#CC1C[CH]N(C(C)(C)C)C1 + hydrogen atom ([H])   374
C-H   C#C[C]1CCN(C(C)(C)C)C1 + hydrogen atom ([H])    358
C-C   C#CC1CCN([C](C)C)C1 + methyl radical ([CH3])    336
C-N   C#CC1CC[N]C1 + tert-butyl radical (C[C](C)C)    311

C#CC1CCN(C(C)=O)C1:

bond  radicals formed                               bond dissociation enthalpy (kJ/mol)
C-H   [C]#CC1CCN(C(C)=O)C1 + hydrogen atom ([H])    559
C-C   [C]#C + CC(=O)N1C[CH]CC1                      517
C-H   C#CC1[CH]CN(C(C)=O)C1 + hydrogen atom ([H])   420
C-H   C#CC1CCN(C([CH2])=O)C1 + hydrogen atom ([H])  413
C-H   C#CC1[CH]N(C(C)=O)CC1 + hydrogen atom ([H])   384
C-H   C#CC1C[CH]N(C(C)=O)C1 + hydrogen atom ([H])   381
C-N   C#CC1CC[N]C1 + acetyl radical (C[C]=O)        377
C-C   C#CC1CCN([C]=O)C1 + methyl radical ([CH3])    367
C-H   C#C[C]1CCN(C(C)=O)C1 + hydrogen atom ([H])    366

C#CC1CCN(C(C)C)C1:

bond  radicals formed                              bond dissociation enthalpy (kJ/mol)
C-H   [C]#CC1CCN(C(C)C)C1 + hydrogen atom ([H])    557
C-C   [C]#C + CC(C)N1C[CH]CC1                      512
C-H   C#CC1CCN(C([CH2])C)C1 + hydrogen atom ([H])  426
C-H   C#CC1[CH]CN(C(C)C)C1 + hydrogen atom ([H])   411
C-H   C#CC1[CH]N(C(C)C)CC1 + hydrogen atom ([H])   383
C-H   C#CC1CCN([C](C)C)C1 + hydrogen atom ([H])    383
C-H   C#CC1C[CH]N(C(C)C)C1 + hydrogen atom ([H])   380
C-H   C#C[C]1CCN(C(C)C)C1 + hydrogen atom ([H])    358
C-C   C#CC1CCN([CH]C)C1 + methyl radical ([CH3])   343
C-N   C#CC1CC[N]C1 + isopropyl radical (C[CH]C)    323

C#CC1CCN(C(N)=O)C1:

bond  radicals formed                              bond dissociation enthalpy (kJ/mol)
C-H   [C]#CC1CCN(C(N)=O)C1 + hydrogen atom ([H])   559
C-C   [C]#C + NC(=O)N1C[CH]CC1                     516
N-H   C#CC1CCN(C([NH])=O)C1 + hydrogen atom ([H])  450
C-H   C#CC1[CH]CN(C(N)=O)C1 + hydrogen atom ([H])  419
C-N   C#CC1CCN([C]=O)C1 + amino radical ([NH2])    404
C-H   C#CC1[CH]N(C(N)=O)CC1 + hydrogen atom ([H])  384
C-H   C#CC1C[CH]N(C(N)=O)C1 + hydrogen atom ([H])  381
C-N   C#CC1CC[N]C1 + N[C]=O                        370
C-H   C#C[C]1CCN(C(N)=O)C1 + hydrogen atom ([H])   365

C#CC1CCN(C)C1:

bond  radicals formed                          bond dissociation enthalpy (kJ/mol)
C-H   [C]#CC1CCN(C)C1 + hydrogen atom ([H])    557
C-C   [C]#C + CN1C[CH]CC1                      513
C-H   C#CC1[CH]CN(C)C1 + hydrogen atom ([H])   413
C-H   C#CC1CCN([CH2])C1 + hydrogen atom ([H])  388
C-H   C#CC1[CH]N(C)CC1 + hydrogen atom ([H])   384
C-H   C#CC1C[CH]N(C)C1 + hydrogen atom ([H])   380
C-H   C#C[C]1CCN(C)C1 + hydrogen atom ([H])    359
C-N   C#CC1CC[N]C1 + methyl radical ([CH3])    324

C#CC1CCN(C=C)C1:

bond  radicals formed                           bond dissociation enthalpy (kJ/mol)
C-H   [C]#CC1CCN(C=C)C1 + hydrogen atom ([H])   558
C-C   [C]#C + C=CN1C[CH]CC1                     512
C-H   [CH]=CN1CCC(C#C)C1 + hydrogen atom ([H])  473
C-H   C#CC1CCN([C]=C)C1 + hydrogen atom ([H])   446
C-H   C#CC1[CH]CN(C=C)C1 + hydrogen atom ([H])  415
C-N   C#CC1CC[N]C1 + vinyl radical ([CH]=C)     396
C-H   C#CC1[CH]N(C=C)CC1 + hydrogen atom ([H])  376
C-H   C#CC1C[CH]N(C=C)C1 + hydrogen atom ([H])  373
C-H   C#C[C]1CCN(C=C)C1 + hydrogen atom ([H])   360